**Reaction enthalpies from bond strengths, calculated (isolated molecules, 298.15 K, bond dissociation enthalpies in kJ/mol, from a machine-learned potential, ±2 kJ/mol)**

N#Cc1cnccc1CO + [H][H] → OCc1ccncc1 + C#N
Broken: C-C in N#Cc1cnccc1CO 560.1, H-H in [H][H] 435.4
Formed: C-H in OCc1ccncc1 473.1, C-H in C#N 528.3
ΔH = 995.5 - 1001.4 = -5.9 kJ/mol

CC(=O)Oc1cc(CO)on1 + ClCl → OCc1cc(Cl)no1 + CC(=O)OCl
Broken: C-O in CC(=O)Oc1cc(CO)on1 429.5, Cl-Cl in ClCl 242.0
Formed: C-Cl in OCc1cc(Cl)no1 408.1, O-Cl in CC(=O)OCl 196.7
ΔH = 671.5 - 604.8 = 66.7 kJ/mol